Conformers, calculated (isolated molecules, atoms numbered as in the SMILES, hydrogens last, machine-learned potential, ±0.1 kcal/mol):

CC(=O)[C@@H]1COC(=O)[C@H]1C1CCC1

conformer,shape,relative energy (kcal/mol)
1,C1-C2-C4-C5 -86°; C7-C9-C10-C11 -70°,0.00
2,C1-C2-C4-C5 -98°; C7-C9-C10-C11 61°,0.33
3,C1-C2-C4-C5 -71°; C7-C9-C10-C11 -60°,0.38
4,C1-C2-C4-C5 -168°; C7-C9-C10-C11 -58°,0.84
5,C1-C2-C4-C5 -169°; C7-C9-C10-C11 177°,1.03

CC(=O)[C@@H]1COC(=O)[C@@H]1[C@@H]1CO1

conformer,shape,relative energy (kcal/mol)
1,C1-C2-C4-C5 -20°; C7-C9-C10-C11 17°,0.00
2,C1-C2-C4-C5 40°; C7-C9-C10-C11 30°,0.74
3,C1-C2-C4-C5 -120°; C7-C9-C10-C11 -49°,1.11
4,C1-C2-C4-C5 164°; C7-C9-C10-C11 -32°,1.83
5,C1-C2-C4-C5 48°; C7-C9-C10-C11 -177°,2.35

CC(=O)[C@@H]1COC(=O)[C@@H]1[C@H]1CO1

conformer,shape,relative energy (kcal/mol)
1,C1-C2-C4-C5 -165°; C7-C9-C10-C11 88°,0.00
2,C1-C2-C4-C5 -155°; C7-C9-C10-C11 95°,0.46
3,C1-C2-C4-C5 48°; C7-C9-C10-C11 -153°,0.94
4,C1-C2-C4-C5 -100°; C7-C9-C10-C11 107°,1.30
5,C1-C2-C4-C5 -12°; C7-C9-C10-C11 179°,1.99

CC(=O)[C@@H]1COC(=O)[C@H]1[C@@H]1CO1

conformer,shape,relative energy (kcal/mol)
1,C1-C2-C4-C5 -145°; C7-C9-C10-C11 -98°,0.00
2,C1-C2-C4-C5 52°; C7-C9-C10-C11 158°,2.22

CC(=O)[C@@H]1COC(=O)[C@H]1[C@H]1CO1

conformer,shape,relative energy (kcal/mol)
1,C1-C2-C4-C5 -126°; C7-C9-C10-C11 77°,0.00
2,C1-C2-C4-C5 -68°; C7-C9-C10-C11 -13°,0.35
3,C1-C2-C4-C5 -169°; C7-C9-C10-C11 72°,1.05
4,C1-C2-C4-C5 56°; C7-C9-C10-C11 -27°,1.25
5,C1-C2-C4-C5 -72°; C7-C9-C10-C11 -157°,2.34

CC(=O)[C@@H]1COC(=O)[C@@H]1CC(=O)O

conformer,shape,relative energy (kcal/mol)
1,C1-C2-C4-C5 -137°; C7-C9-C10-C11 168°; C9-C10-C11-O12 -2°; C10-C11-O13-H23 -180°,0.00
2,C1-C2-C4-C5 -21°; C7-C9-C10-C11 -68°; C9-C10-C11-O12 -4°; C10-C11-O13-H23 180°,1.35
3,C1-C2-C4-C5 6°; C7-C9-C10-C11 -51°; C9-C10-C11-O12 -6°; C10-C11-O13-H23 180°,1.94
4,C1-C2-C4-C5 40°; C7-C9-C10-C11 76°; C9-C10-C11-O12 28°; C10-C11-O13-H23 -178°,2.77